# Computed conformers (gas phase, atoms numbered as in the SMILES, hydrogens last, ±0.1 kcal/mol)

## CC(=O)C/C=C/OCc1ccco1

conformer,shape,relative energy (kcal/mol)
1,C1-C2-C4-C5 51°; C2-C4-C5-C6 -118°; C5-C6-O7-C8 -5°; C6-O7-C8-C9 -68°; O7-C8-C9-C10 -53°,0.00
2,C1-C2-C4-C5 -81°; C2-C4-C5-C6 116°; C5-C6-O7-C8 2°; C6-O7-C8-C9 179°; O7-C8-C9-C10 106°,0.13
3,C1-C2-C4-C5 -82°; C2-C4-C5-C6 116°; C5-C6-O7-C8 -1°; C6-O7-C8-C9 -179°; O7-C8-C9-C10 -105°,0.15
4,C1-C2-C4-C5 -167°; C2-C4-C5-C6 132°; C5-C6-O7-C8 1°; C6-O7-C8-C9 -77°; O7-C8-C9-C10 116°,0.58
5,C1-C2-C4-C5 -172°; C2-C4-C5-C6 126°; C5-C6-O7-C8 1°; C6-O7-C8-C9 179°; O7-C8-C9-C10 -2°,0.80

## CC(=O)CCO/C=C/B(O)O

conformer,shape,relative energy (kcal/mol)
1,C1-C2-C4-C5 -177°; C2-C4-C5-O6 -179°; C4-C5-O6-C7 179°; C5-O6-C7-C8 0°; C7-C8-B9-O10 1°,0.00
2,C1-C2-C4-C5 -123°; C2-C4-C5-O6 66°; C4-C5-O6-C7 180°; C5-O6-C7-C8 0°; C7-C8-B9-O10 3°,1.61
3,C1-C2-C4-C5 -155°; C2-C4-C5-O6 72°; C4-C5-O6-C7 -176°; C5-O6-C7-C8 -2°; C7-C8-B9-O10 162°,3.63
4,C1-C2-C4-C5 38°; C2-C4-C5-O6 58°; C4-C5-O6-C7 -177°; C5-O6-C7-C8 178°; C7-C8-B9-O10 -1°,5.75

## CC(=O)CCO/C=C/C#N

conformer,shape,relative energy (kcal/mol)
1,C1-C2-C4-C5 -179°; C2-C4-C5-O6 179°; C4-C5-O6-C7 -179°; C5-O6-C7-C8 0°,0.00
2,C1-C2-C4-C5 166°; C2-C4-C5-O6 -73°; C4-C5-O6-C7 109°; C5-O6-C7-C8 177°,1.23
3,C1-C2-C4-C5 175°; C2-C4-C5-O6 -179°; C4-C5-O6-C7 -80°; C5-O6-C7-C8 -1°,1.32
4,C1-C2-C4-C5 -43°; C2-C4-C5-O6 -58°; C4-C5-O6-C7 180°; C5-O6-C7-C8 0°,1.67

## CC(=O)CCO/C=C/C(=O)O

conformer,shape,relative energy (kcal/mol)
1,C1-C2-C4-C5 -180°; C2-C4-C5-O6 180°; C4-C5-O6-C7 180°; C5-O6-C7-C8 0°; C7-C8-C9-O10 -179°,0.00
2,C1-C2-C4-C5 175°; C2-C4-C5-O6 -179°; C4-C5-O6-C7 -80°; C5-O6-C7-C8 -1°; C7-C8-C9-O10 -1°,0.66
3,C1-C2-C4-C5 -42°; C2-C4-C5-O6 -59°; C4-C5-O6-C7 180°; C5-O6-C7-C8 -1°; C7-C8-C9-O10 179°,1.18
4,C1-C2-C4-C5 180°; C2-C4-C5-O6 180°; C4-C5-O6-C7 180°; C5-O6-C7-C8 180°; C7-C8-C9-O10 -180°,1.87
5,C1-C2-C4-C5 -43°; C2-C4-C5-O6 -55°; C4-C5-O6-C7 -81°; C5-O6-C7-C8 -1°; C7-C8-C9-O10 0°,2.18